Calculated bond dissociation enthalpy by substituent (gas phase, 298.15 K, machine-learned potential, ±0.02 eV):

substituent: molecule, product, bond dissociation enthalpy (eV)
- phenyl: CN(Cc1ccccc1)[N+](=O)[O-], [CH3] + O=[N+]([O-])[N]Cc1ccccc1, 3.691
- propargyl: C#CCCN(C)[N+](=O)[O-], C#CCC[N][N+](=O)[O-] + [CH3], 3.693
- 4-fluorophenyl: CN(Cc1ccc(F)cc1)[N+](=O)[O-], [CH3] + O=[N+]([O-])[N]Cc1ccc(F)cc1, 3.700
- 4-chlorophenyl: CN(Cc1ccc(Cl)cc1)[N+](=O)[O-], [CH3] + O=[N+]([O-])[N]Cc1ccc(Cl)cc1, 3.702
- fluoromethyl: CN(CCF)[N+](=O)[O-], [CH3] + O=[N+]([O-])[N]CCF, 3.741

- cyclopropyl: Brc1ccc(C2CC2)s1, Brc1c[c]c(C2CC2)s1 + [H], 4.993
- H: 2-bromothiophene (Brc1cccs1), Brc1c[c]cs1 + [H], 5.002
- bromo: Brc1ccc(Br)s1, Brc1[c]cc(Br)s1 + [H], 5.060
- methoxycarbonyl: COC(=O)c1ccc(Br)s1, COC(=O)c1[c]cc(Br)s1 + [H], 5.061
- cyano: N#Cc1ccc(Br)s1, N#Cc1[c]cc(Br)s1 + [H], 5.073

- acetyl: CC(=O)CC(=O)Nc1cccc(C)c1, [CH2]C(C)=O + Cc1cccc(N[C]=O)c1, 3.594
- acetamido: CC(=O)NCC(=O)Nc1cccc(C)c1, [CH2]NC(C)=O + Cc1cccc(N[C]=O)c1, 3.625
- trifluoromethyl: Cc1cccc(NC(=O)CC(F)(F)F)c1, Cc1cccc(N[C]=O)c1 + [CH2]C(F)(F)F, 3.787
- benzyl: Cc1cccc(NC(=O)CCc2ccccc2)c1, Cc1cccc(N[C]=O)c1 + [CH2]Cc1ccccc1, 3.878
- aminomethyl: Cc1cccc(NC(=O)CCN)c1, Cc1cccc(N[C]=O)c1 + [CH2]CN, 3.932